Computed isomers (gas phase, 298.15 K):

C6H11FO (±0.8 kJ/mol)

isomer: ΔH relative to the lowest isomer listed (kJ/mol)
OC[C@@H]1CC[C@H]1CF: 0.0
OC[C@@H]1CC[C@@H]1CF: 4.0

C5H11NO2S (±0.8 kJ/mol)

CS/C(CCCO)=N/O: 0.0
CS/C(CCCO)=N\O: 12.9

C17H27N3OS2 (±1.4 kJ/mol)

C=CN1[C@@H]2CCN[C@@H]2C[C@@]2(CO[C@@]34NCC[C@@H]3S4)CCSC[C@H]12: 0.0
C=CN1[C@@H]2CCN[C@@H]2C[C@]2(CO[C@@]34NCC[C@@H]3S4)CCSC[C@H]12: 3.8
C=CN1[C@@H]2CCN[C@@H]2C[C@@]2(CO[C@]34NCC[C@H]3S4)CCSC[C@H]12: 7.3

C15H17FO2 (±1.2 kJ/mol)

C=C[C@@H](CC(C)=O)OC/C=C/c1ccc(F)cc1: 0.0
C=C[C@@H](CC(C)=O)OC/C=C\c1ccc(F)cc1: 4.5

C8H11ClSSi (±2 kJ/mol)

CS[SiH2]Cc1ccc(Cl)cc1: 0.0
[SiH3]CSCc1ccc(Cl)cc1: 99.3

C5H10N2O (±0.8 kJ/mol)

O/N=C/[C@@H]1CCNC1: 0.0
O/N=C\[C@@H]1CCNC1: 1.1

C11H9N3O3S2 (±3 kJ/mol)

C#Cc1ccc(NC(C)=O)c2sc(S(N)(=O)=O)nc12: 0.0
C#Cc1ccc(O)c(S(N)(=O)=O)c1Cc1cnsn1: 44.4
CC(=O)CS(=O)(=O)c1cc2c(c3ncnnc13)CS2: 114.7

C4H5NO3 (±0.8 kJ/mol)

C/C(=C\C=O)[N+](=O)[O-]: 0.0
C/C(=C/C=O)[N+](=O)[O-]: 6.6